# Calculated reaction thermochemistry (gas phase, 298.15 K, machine-learned potential, ±0.8 kcal/mol)

reaction: type; heat of reaction (kcal/mol); Gibbs energy of reaction (kcal/mol); log10 K
- CC(=O)NC1CCC(NC(C)=O)CC1 + ClCl ⇌ CC(=O)NC1CCC(NC(C)=O)C(Cl)C1 + Cl: chlorination of a saturated carbon; -31.2; -30.2; 22.1